## Bond lengths and angles, calculated (isolated molecules, atoms numbered as in the SMILES, hydrogens last)

### CC(C)(C)[C@@H]1CCC[C@@H]1C(N)=O

bond,length (Å)
C1-C2,1.531
C2-C3,1.530
C2-C4,1.529
C2-C5,1.541
C5-C6,1.536
C6-C7,1.543
C7-C8,1.541
C8-C9,1.538
C9-C10,1.514
C10-N11,1.364
C10=O12,1.218
C9-C5,1.546
C1-H13,1.092
C1-H14,1.090
C1-H15,1.091
C3-H16,1.089
C3-H17,1.092
C3-H18,1.088
C4-H19,1.090
C4-H20,1.091
C4-H21,1.092
C5-H22,1.098
C6-H23,1.088
C6-H24,1.089
C7-H25,1.089
C7-H26,1.086
C8-H27,1.091
C8-H28,1.089
C9-H29,1.091
N11-H30,1.001
N11-H31,1.004

angle,value (degrees)
C1-C2-C3,108.3
C1-C2-C4,108.4
C1-C2-C5,107.8
C3-C2-C4,108.8
C3-C2-C5,114.2
C4-C2-C5,109.2
C2-C5-C6,117.1
C2-C5-C9,119.4
C6-C5-C9,103.8
C5-C6-C7,105.5
C6-C7-C8,106.0
C7-C8-C9,105.4
C8-C9-C10,109.2
C8-C9-C5,101.3

### CC(C)(C)[C@@H]1CCC[C@@H]1CN

bond,length (Å)
C1-C2,1.531
C2-C3,1.532
C2-C4,1.529
C2-C5,1.544
C5-C6,1.538
C6-C7,1.546
C7-C8,1.540
C8-C9,1.533
C9-C10,1.526
C10-N11,1.465
C9-C5,1.545
C1-H12,1.090
C1-H13,1.087
C1-H14,1.091
C3-H15,1.090
C3-H16,1.091
C3-H17,1.091
C4-H18,1.090
C4-H19,1.091
C4-H20,1.092
C5-H21,1.098
C6-H22,1.089
C6-H23,1.090
C7-H24,1.089
C7-H25,1.089
C8-H26,1.087
C8-H27,1.091
C9-H28,1.094
C10-H29,1.092
C10-H30,1.093
N11-H31,1.011
N11-H32,1.013

angle,value (degrees)
C1-C2-C3,107.4
C1-C2-C4,109.4
C1-C2-C5,114.5
C3-C2-C4,108.0
C3-C2-C5,107.8
C4-C2-C5,109.5
C2-C5-C6,116.5
C2-C5-C9,120.8
C6-C5-C9,103.4
C5-C6-C7,105.2
C6-C7-C8,105.7
C7-C8-C9,104.8
C8-C9-C10,111.5
C8-C9-C5,100.8

### CC(C)(C)[C@@H]1CCC[C@@H]1Cl

bond,length (Å)
C1-C2,1.528
C2-C3,1.530
C2-C4,1.531
C2-C5,1.543
C5-C6,1.534
C6-C7,1.546
C7-C8,1.542
C8-C9,1.522
C9-Cl10,1.806
C9-C5,1.529
C1-H11,1.091
C1-H12,1.090
C1-H13,1.092
C3-H14,1.091
C3-H15,1.086
C3-H16,1.090
C4-H17,1.091
C4-H18,1.091
C4-H19,1.091
C5-H20,1.100
C6-H21,1.088
C6-H22,1.089
C7-H23,1.088
C7-H24,1.088
C8-H25,1.087
C8-H26,1.092
C9-H27,1.085

angle,value (degrees)
C1-C2-C3,109.1
C1-C2-C4,108.6
C1-C2-C5,109.5
C3-C2-C4,107.8
C3-C2-C5,114.2
C4-C2-C5,107.5
C2-C5-C6,117.7
C2-C5-C9,120.4
C6-C5-C9,102.8
C5-C6-C7,105.2
C6-C7-C8,105.8
C7-C8-C9,104.8
C8-C9-Cl10,108.7
C8-C9-C5,102.5